Computed positions (Å), a relaxed molecule. Atoms in the order of the SMILES, hydrogens last

| atom | x (Å) | y (Å) | z (Å) |
| --- | --- | --- | --- |
| O1 | 0.466 | -0.267 | 1.391 |
| C2 | -0.495 | -0.486 | 0.682 |
| C3 | -0.336 | -1.203 | -0.644 |
| C4 | 1.124 | -1.429 | -0.972 |
| C5 | 1.840 | -0.132 | -1.286 |
| O6 | 1.229 | 0.887 | -1.535 |
| C7 | 3.322 | -0.180 | -1.295 |
| C8 | 4.035 | 1.052 | -0.777 |
| C9 | 4.036 | 0.767 | -2.234 |
| C10 | -1.863 | -0.072 | 1.108 |
| C11 | -3.002 | -0.372 | 0.360 |
| C12 | -4.262 | 0.018 | 0.800 |
| C13 | -4.354 | 0.714 | 1.990 |
| F14 | -5.565 | 1.096 | 2.420 |
| C15 | -3.245 | 1.034 | 2.756 |
| C16 | -1.997 | 0.634 | 2.307 |
| H17 | -0.811 | -0.606 | -1.422 |
| H18 | -0.874 | -2.152 | -0.589 |
| H19 | 1.640 | -1.923 | -0.150 |
| H20 | 1.227 | -2.074 | -1.850 |
| H21 | 3.776 | -1.140 | -1.099 |
| H22 | 4.940 | 0.888 | -0.215 |
| H23 | 3.388 | 1.842 | -0.426 |
| H24 | 4.945 | 0.406 | -2.689 |
| H25 | 3.393 | 1.372 | -2.854 |
| H26 | -2.919 | -0.915 | -0.570 |
| H27 | -5.156 | -0.206 | 0.238 |
| H28 | -3.371 | 1.584 | 3.677 |
| H29 | -1.106 | 0.860 | 2.873 |

Bonds of each atom but hydrogen, with their lengths:
O1: C2 1.214
C2: O1 1.214, C3 1.516, C10 1.491
C3: C2 1.516, C4 1.513, H17 1.090, H18 1.092
C4: C3 1.513, C5 1.514, H19 1.089, H20 1.094
C5: C4 1.514, O6 1.214, C7 1.483
O6: C5 1.214
C7: C5 1.483, C8 1.515, C9 1.513, H21 1.080
C8: C7 1.515, C9 1.485, H22 1.078, H23 1.080
C9: C7 1.513, C8 1.485, H24 1.079, H25 1.079
C10: C2 1.491, C11 1.395, C16 1.398
C11: C10 1.395, C12 1.390, H26 1.080
C12: C11 1.390, C13 1.382, H27 1.079
C13: C12 1.382, F14 1.341, C15 1.385
F14: C13 1.341
C15: C13 1.385, C16 1.385, H28 1.080
C16: C10 1.398, C15 1.385, H29 1.079

Double bonds: O1=C2, C5=O6
Aromatic bonds: C10:C11, C10:C16, C11:C12, C12:C13, C13:C15, C15:C16

SMILES: O=C(CCC(=O)C1CC1)c1ccc(F)cc1